## Deprotonation enthalpies of CC#CC(O)S (calculated, isolated molecules, 298.15 K, ±0.4 kcal/mol)

ion formed: atom; deprotonation enthalpy (kcal/mol)
CC#CC(O)[S-]: S; 343.3